## Calculated conformers (isolated molecules, atoms numbered as in the SMILES, hydrogens last, ±0.1 kcal/mol)

### CC[C@H]1CC(=O)N(S(C)(=O)=O)C1

conformer	shape	relative energy (kcal/mol)
1	C1-C2-C3-C4 65°; C5-N7-S8-C9 -64°	0.00
2	C1-C2-C3-C4 -179°; C5-N7-S8-C9 -64°	0.00
3	C1-C2-C3-C4 64°; C5-N7-S8-C9 57°	0.39
4	C1-C2-C3-C4 175°; C5-N7-S8-C9 62°	0.46
5	C1-C2-C3-C4 71°; C5-N7-S8-C9 63°	0.55

### C=CCNC(=O)[C@H](N)C#N

conformer	shape	relative energy (kcal/mol)
1	C1-C2-C3-N4 121°; C2-C3-N4-C5 96°; C3-N4-C5-O6 5°; N4-C5-C7-N8 -14°; C5-C7-N8-H18 -81°	0.00
2	C1-C2-C3-N4 120°; C2-C3-N4-C5 105°; C3-N4-C5-O6 4°; N4-C5-C7-N8 -16°; C5-C7-N8-H18 -80°	0.00
3	C1-C2-C3-N4 6°; C2-C3-N4-C5 -109°; C3-N4-C5-O6 -2°; N4-C5-C7-N8 -19°; C5-C7-N8-H18 160°	0.22
4	C1-C2-C3-N4 5°; C2-C3-N4-C5 -96°; C3-N4-C5-O6 -7°; N4-C5-C7-N8 22°; C5-C7-N8-H18 79°	0.59
5	C1-C2-C3-N4 -122°; C2-C3-N4-C5 -100°; C3-N4-C5-O6 -6°; N4-C5-C7-N8 20°; C5-C7-N8-H18 80°	0.75

### C=CCN(C)/C=C/c1ccco1

conformer	shape	relative energy (kcal/mol)
1	C1-C2-C3-N4 121°; C2-C3-N4-C5 -65°; C3-N4-C6-C7 -151°; C6-C7-C8-C9 180°	0.00
2	C1-C2-C3-N4 -10°; C2-C3-N4-C5 -74°; C3-N4-C6-C7 -161°; C6-C7-C8-C9 180°	0.21
3	C1-C2-C3-N4 -122°; C2-C3-N4-C5 71°; C3-N4-C6-C7 -10°; C6-C7-C8-C9 179°	0.83
4	C1-C2-C3-N4 -118°; C2-C3-N4-C5 -73°; C3-N4-C6-C7 -153°; C6-C7-C8-C9 180°	0.86
5	C1-C2-C3-N4 -2°; C2-C3-N4-C5 -112°; C3-N4-C6-C7 -13°; C6-C7-C8-C9 178°	1.45

### OCC/C=C/c1ccc(C(F)(F)F)cc1

conformer	shape	relative energy (kcal/mol)
1	H16-O1-C2-C3 -53°; O1-C2-C3-C4 63°; C2-C3-C4-C5 -106°; C4-C5-C6-C7 -162°; C8-C9-C10-F11 -84°	0.00
2	H16-O1-C2-C3 -178°; O1-C2-C3-C4 61°; C2-C3-C4-C5 122°; C4-C5-C6-C7 11°; C8-C9-C10-F11 -24°	0.77
3	H16-O1-C2-C3 176°; O1-C2-C3-C4 176°; C2-C3-C4-C5 115°; C4-C5-C6-C7 -18°; C8-C9-C10-F11 145°	1.21
4	H16-O1-C2-C3 177°; O1-C2-C3-C4 176°; C2-C3-C4-C5 115°; C4-C5-C6-C7 -169°; C8-C9-C10-F11 39°	1.22
5	H16-O1-C2-C3 -67°; O1-C2-C3-C4 -174°; C2-C3-C4-C5 -114°; C4-C5-C6-C7 -166°; C8-C9-C10-F11 158°	1.36

### CS(=O)(=O)[C@H]1C[C@H](NS(=O)(=O)[C@H]2CCO2)CN1

conformer	shape	relative energy (kcal/mol)
1	C1-S2-C5-C6 72°; C6-C7-N8-S9 77°; C7-N8-S9-O10 -18°; N8-S9-C12-C13 -161°	0.00
2	C1-S2-C5-C6 74°; C6-C7-N8-S9 135°; C7-N8-S9-O10 -40°; N8-S9-C12-C13 -160°	0.28
3	C1-S2-C5-C6 -174°; C6-C7-N8-S9 -52°; C7-N8-S9-O10 104°; N8-S9-C12-C13 -160°; hydrogen bond N17-H···O11 2.29 Å	2.02
4	C1-S2-C5-C6 82°; C6-C7-N8-S9 163°; C7-N8-S9-O10 14°; N8-S9-C12-C13 -165°	2.90
5	C1-S2-C5-C6 174°; C6-C7-N8-S9 134°; C7-N8-S9-O10 -36°; N8-S9-C12-C13 -161°	3.13

### CS(=O)(=O)[C@H]1C[C@@H](NS(=O)(=O)[C@H]2CCO2)CN1

conformer	shape	relative energy (kcal/mol)
1	C1-S2-C5-C6 61°; C6-C7-N8-S9 -84°; C7-N8-S9-O10 -25°; N8-S9-C12-C13 -171°; hydrogen bond N8-H···O3 2.16 Å	0.00
2	C1-S2-C5-C6 76°; C6-C7-N8-S9 -78°; C7-N8-S9-O10 151°; N8-S9-C12-C13 -53°; hydrogen bond N8-H···O3 2.08 Å	0.38
3	C1-S2-C5-C6 -173°; C6-C7-N8-S9 -151°; C7-N8-S9-O10 45°; N8-S9-C12-C13 -156°; hydrogen bond N8-H···O4 2.10 Å	1.26
4	C1-S2-C5-C6 -173°; C6-C7-N8-S9 -151°; C7-N8-S9-O10 177°; N8-S9-C12-C13 -157°; hydrogen bond N8-H···O4 2.12 Å	2.11
5	C1-S2-C5-C6 -176°; C6-C7-N8-S9 -89°; C7-N8-S9-O10 -38°; N8-S9-C12-C13 67°; hydrogen bond N8-H···O4 2.06 Å	3.13